# Conformers of C[S@](=O)C(=O)CCC(=O)C1CC1, computed (gas phase, atoms numbered as in the SMILES, hydrogens last, ±0.004 eV)

| conformer | shape | ΔE (eV) |
| --- | --- | --- |
| 1 | C1-S2-C4-O5 -69°; S2-C4-C6-C7 -155°; C4-C6-C7-C8 64°; C6-C7-C8-O9 0°; C7-C8-C10-C11 -151° | 0.000 |
| 2 | C1-S2-C4-O5 -53°; S2-C4-C6-C7 -48°; C4-C6-C7-C8 -43°; C6-C7-C8-O9 3°; C7-C8-C10-C11 -143° | 0.057 |
| 3 | C1-S2-C4-O5 -64°; S2-C4-C6-C7 71°; C4-C6-C7-C8 179°; C6-C7-C8-O9 -1°; C7-C8-C10-C11 145° | 0.125 |
| 4 | C1-S2-C4-O5 -53°; S2-C4-C6-C7 -80°; C4-C6-C7-C8 -179°; C6-C7-C8-O9 1°; C7-C8-C10-C11 -148° | 0.131 |
| 5 | C1-S2-C4-O5 -57°; S2-C4-C6-C7 -179°; C4-C6-C7-C8 -174°; C6-C7-C8-O9 2°; C7-C8-C10-C11 147° | 0.132 |